Geometry of O=C(c1nnno1)n1ncc2c1CCC2, C8H7N5O2, computed (gas phase, Å, at the energy minimum):

Rotational constants (GHz): 1.784, 0.357, 0.317

22
O=C(c1nnno1)n1ncc2c1CCC2 C8H7N5O2
N -0.33 3.96 -3.04
N -0.24 3.16 -3.99
H -3.02 0.07 0.27
H -1.50 -1.65 2.88
H -1.25 -2.82 1.59
C 0.95 1.04 -1.37
C 0.20 -0.50 0.42
C -1.03 -0.79 0.92
H 0.99 -2.84 2.52
N -1.33 0.75 -0.71
C 1.32 -1.26 1.02
N 0.01 0.43 -0.57
C -1.94 0.00 0.19
H 2.18 -0.65 1.27
C 0.61 -1.86 2.26
H 1.67 -2.04 0.33
H 0.80 -1.20 3.11
O 0.08 3.26 -1.86
C -0.92 -1.86 1.98
C 0.38 2.06 -2.31
N 0.22 1.92 -3.59
O 2.12 0.80 -1.32